Bonds broken and formed (calculated, isolated molecules, 298.15 K, bond dissociation enthalpies in kJ/mol, ±2 kJ/mol):

CSc1cscc1CN + CCl -> CCc1cscc1SC + NCl
Broken: C-N in CSc1cscc1CN 309.6, C-Cl in CCl 349.7
Formed: C-C in CCc1cscc1SC 325.3, N-Cl in NCl 256.4
ΔH = 659.3 - 581.7 = 77.6 kJ/mol

CSc1cscc1Cl + F -> CSc1cscc1F + Cl
Broken: C-Cl in CSc1cscc1Cl 412.1, F-H in F 570.3
Formed: C-F in CSc1cscc1F 526.1, Cl-H in Cl 431.1
ΔH = 982.4 - 957.2 = 25.2 kJ/mol

CSc1cscc1N + CCl -> CSC + Nc1cscc1Cl
Broken: S-C in CSc1cscc1N 382.9, C-Cl in CCl 349.7
Formed: S-C in CSC 304.5, C-Cl in Nc1cscc1Cl 415.8
ΔH = 732.6 - 720.3 = 12.3 kJ/mol